# Bond lengths and angles (computed, gas phase, atoms numbered as in the SMILES, hydrogens last)

## C=Cc1n[nH]nc1SC(C)=O

bond,length (Å)
C1=C2,1.335
C2-C3,1.454
C3:N4,1.336
N4:N5,1.323
N5:N6,1.317
N6:C7,1.336
C7-S8,1.741
S8-C9,1.800
C9-C10,1.504
C9=O11,1.199
C7:C3,1.409

angle,value (degrees)
C1-C2-C3,124.0
C2-C3-N4,123.9
C2-C3-C7,128.5
N4-C3-C7,107.7
C3-N4-N5,103.4
N4-N5-N6,117.2
N5-N6-C7,102.6
N6-C7-S8,121.6
N6-C7-C3,109.2
S8-C7-C3,129.2
C7-S8-C9,99.4
S8-C9-C10,112.1
S8-C9-O11,123.1
C10-C9-O11,124.8

## C=Cc1nc(Br)c([C@@](C)(N2CCC[C@H](NO)C2)C(C)(C)C)[nH]1

bond,length (Å)
C1=C2,1.337
C2-C3,1.452
C3:N4,1.321
N4:C5,1.361
C5-Br6,1.873
C5:C7,1.380
C7-C8,1.517
C8-C9,1.530
C8-N10,1.501
N10-C11,1.469
C11-C12,1.526
C12-C13,1.528
C13-C14,1.533
C14-N15,1.469
N15-O16,1.462
C14-C17,1.522
C8-C18,1.591
C18-C19,1.531
C18-C20,1.536
C18-C21,1.539
C7:N22,1.380
N22:C3,1.356
C17-N10,1.477

angle,value (degrees)
C1-C2-C3,124.7
C2-C3-N4,124.5
C2-C3-N22,124.3
N4-C3-N22,111.2
C3-N4-C5,104.8
N4-C5-Br6,117.8
N4-C5-C7,112.3
Br6-C5-C7,129.9
C5-C7-C8,135.4
C5-C7-N22,103.1
C8-C7-N22,121.4
C7-C8-C9,110.3
C7-C8-N10,105.3
C7-C8-C18,108.6